## Computed bond dissociation enthalpies of O=C(C(=O)C1CCC1)c1ccncc1 (isolated molecules, 298.15 K, from a machine-learned potential, ±0.6 kcal/mol)

| bond | radicals formed | bond dissociation enthalpy (kcal/mol) |
| --- | --- | --- |
| C-C | O=[C]c1ccncc1 + O=[C]C1CCC1 | 73.2 |
| C-C | O=[C]C(=O)c1ccncc1 + [CH]1CCC1 | 83.2 |
| C-H | O=C([C]1CCC1)C(=O)c1ccncc1 + [H] | 88.6 |
| C-C | O=[C]C(=O)C1CCC1 + [c]1ccncc1 | 93.9 |
| C-H | O=C(C(=O)C1[CH]CC1)c1ccncc1 + [H] | 100.0 |
| C-H | O=C(C(=O)C1C[CH]C1)c1ccncc1 + [H] | 100.1 |
| C-H | O=C(C(=O)C1CCC1)c1c[c]ncc1 + [H] | 107.8 |
| C-H | O=C(C(=O)C1CCC1)c1[c]cncc1 + [H] | 113.0 |